Reaction enthalpies from bond strengths (calculated, gas phase, 298.15 K, bond dissociation enthalpies in kcal/mol, machine-learned potential, ±0.5 kcal/mol)

Sc1cccc(OCBr)c1 + Br -> Sc1cccc(Br)c1 + OCBr: ΔH 0.3 kcal/mol
  broken: C-O in Sc1cccc(OCBr)c1 99.9, Br-H in Br 87.2
  formed: C-Br in Sc1cccc(Br)c1 81.8, O-H in OCBr 105.0